**Deprotonation enthalpies of c1ccc(Cc2cc(C3CC3)n[nH]2)cc1, computed (isolated molecules, 298.15 K, from a machine-learned potential, ±3 kJ/mol)**

ion formed: atom, deprotonation enthalpy (kJ/mol)
c1ccc(Cc2cc(C3CC3)n[n-]2)cc1: N, 1464